**Conformers, calculated (isolated molecules, atoms numbered as in the SMILES, hydrogens last, ±0.4 kJ/mol)**

**O=C(O)[C@@H]1CCC[C@@H]2SCCCC[C@]2(Br)[C@H]1OC(F)(F)F**

conformer  shape                                                                            ΔE (kJ/mol)
1          O1-C2-O3-H22 1°; O1-C2-C4-C5 95°; C14-C16-O17-C18 -150°; C16-O17-C18-F19 -75°    0.0
2          O1-C2-O3-H22 0°; O1-C2-C4-C5 84°; C14-C16-O17-C18 -124°; C16-O17-C18-F19 161°    1.9
3          O1-C2-O3-H22 0°; O1-C2-C4-C5 99°; C14-C16-O17-C18 -139°; C16-O17-C18-F19 -65°    6.5
4          O1-C2-O3-H22 1°; O1-C2-C4-C5 95°; C14-C16-O17-C18 94°; C16-O17-C18-F19 -165°     12.6
5          O1-C2-O3-H22 -2°; O1-C2-C4-C5 -82°; C14-C16-O17-C18 -133°; C16-O17-C18-F19 180°  13.2

**O=C(O)[C@@H]1CCC[C@@H]2SCCN[C@@H](CC[C@@H]3CCCS3)[C@@H]21**

conformer  shape                                                                                                                                                            ΔE (kJ/mol)
1          O1-C2-O3-H22 1°; O1-C2-C4-C5 15°; N12-C13-C14-C15 -50°; C13-C14-C15-C16 -58°; C14-C15-C16-C17 -62°; C2 on C4 equatorial; S9 on C8 equatorial; C13 on C21 axial   0.0
2          O1-C2-O3-H22 1°; O1-C2-C4-C5 22°; N12-C13-C14-C15 -58°; C13-C14-C15-C16 -178°; C14-C15-C16-C17 -65°; C2 on C4 equatorial; S9 on C8 equatorial; C13 on C21 axial  3.6
3          O1-C2-O3-H22 -4°; O1-C2-C4-C5 -176°; N12-C13-C14-C15 -64°; C13-C14-C15-C16 -53°; C14-C15-C16-C17 -60°; C2 on C4 axial; S9 on C8 axial; C13 on C21 equatorial     5.7
4          O1-C2-O3-H22 4°; O1-C2-C4-C5 3°; N12-C13-C14-C15 -64°; C13-C14-C15-C16 -58°; C14-C15-C16-C17 -159°; C2 on C4 axial; S9 on C8 axial; C13 on C21 equatorial        7.1
5          O1-C2-O3-H22 -3°; O1-C2-C4-C5 -177°; N12-C13-C14-C15 53°; C13-C14-C15-C16 141°; C14-C15-C16-C17 55°; C2 on C4 axial; S9 on C8 axial; C13 on C21 equatorial       13.6

**O=C(O)[C@@H]1CCC[C@@H]2SCCN[C@@H](CC[C@H]3CCCS3)[C@H]21**

conformer  shape                                                                                                                                                                   ΔE (kJ/mol)
1          O1-C2-O3-H22 0°; O1-C2-C4-C5 -105°; N12-C13-C14-C15 -55°; C13-C14-C15-C16 -61°; C14-C15-C16-C17 -175°; C2 on C4 equatorial; S9 on C8 equatorial; C13 on C21 equatorial  0.0
2          O1-C2-O3-H22 -1°; O1-C2-C4-C5 86°; N12-C13-C14-C15 -64°; C13-C14-C15-C16 176°; C14-C15-C16-C17 64°                                                                      2.7
3          O1-C2-O3-H22 -2°; O1-C2-C4-C5 91°; N12-C13-C14-C15 -49°; C13-C14-C15-C16 -71°; C14-C15-C16-C17 -50°; C2 on C4 equatorial; S9 on C8 equatorial; C13 on C21 equatorial    2.9
4          O1-C2-O3-H22 0°; O1-C2-C4-C5 82°; N12-C13-C14-C15 -61°; C13-C14-C15-C16 -66°; C14-C15-C16-C17 -178°                                                                     3.2
5          O1-C2-O3-H22 3°; O1-C2-C4-C5 78°; N12-C13-C14-C15 -52°; C13-C14-C15-C16 -58°; C14-C15-C16-C17 -177°                                                                     9.2